Reaction thermochemistry (calculated, isolated molecules, 298.15 K, machine-learned potential, ±2 kJ/mol)

| reaction | type | heat of reaction (kJ/mol) |
| --- | --- | --- |
| C#CCC1CN1 + methane (C) = acetylene (C#C) + CCC1CN1 | exchange of groups with methane | 28 |
| C#CCC1CN1 + chlorine (ClCl) = C#CCC1(Cl)CN1 + hydrogen chloride (Cl) | chlorination of a saturated carbon | -128 |
| C#CCC1CN1 + chlorine (ClCl) = C#CCC1NC1Cl + hydrogen chloride (Cl) | chlorination of a saturated carbon | -124 |
| C#CCC1CN1 + hydrogen ([H][H]) = C=CCC1CN1 | hydrogenation of the C#C bond to C=C | -168 |
| aminocyclopentane (NC1CCCC1) + chlorine (ClCl) = NC1(Cl)CCCC1 + hydrogen chloride (Cl) | chlorination of a saturated carbon | -158 |
| aminocyclopentane (NC1CCCC1) + chlorine (ClCl) = NC1CCCC1Cl + hydrogen chloride (Cl) | chlorination of a saturated carbon | -136 |
| CCCC(N)CC#N + methane (C) = CCC#N + CCCCN | exchange of groups with methane | 28 |
| CCCC(N)CC#N + chlorine (ClCl) = CC(Cl)CC(N)CC#N + hydrogen chloride (Cl) | chlorination of a saturated carbon | -136 |
| CCCC(N)CC#N + chlorine (ClCl) = CCCC(N)C(Cl)C#N + hydrogen chloride (Cl) | chlorination of a saturated carbon | -99 |
| CCCC(N)CC#N + water (O) = CCCC(N)CC(N)=O | addition of water to the C≡N bond | -77 |